**Electron affinities of radicals, computed (isolated molecules, 298.15 K, from a machine-learned potential, ±2 kJ/mol)**

radical,anion,electron affinity (kJ/mol)
[NH]CCc1ccccc1,[NH-]CCc1ccccc1,91
CN(C)C1CCC(=O)[C](N)C1,CN(C)C1CCC(=O)[C-](N)C1,106
CN(C)C1CCC(=O)C([NH])C1,CN(C)C1CCC(=O)C([NH-])C1,140
O=C(O)[C]1CCC(S(=O)(=O)c2ccnnc2)N1,O=C(O)[C-]1CCC(S(=O)(=O)c2ccnnc2)N1,169
CN(C)C1C[CH]C(=O)C(N)C1,CN(C)C1C[CH-]C(=O)C(N)C1,181
[CH2]C(=O)NC1CN([N+](=O)[O-])CCO1,[CH2-]C(=O)NC1CN([N+](=O)[O-])CCO1,194
O=C(O)C1CC[C](S(=O)(=O)c2ccnnc2)N1,O=C(O)C1CC[C-](S(=O)(=O)c2ccnnc2)N1,217
CC(=O)[N]C1CN([N+](=O)[O-])CCO1,CC(=O)[N-]C1CN([N+](=O)[O-])CCO1,335
O=S(=O)([N]CF)c1cccc(-c2ccccc2)c1,O=S(=O)([N-]CF)c1cccc(-c2ccccc2)c1,356